## Isomers, calculated (gas phase, 298.15 K, ±0.01 eV)

### C10H22N2O

isomer: relative enthalpy (eV)
- CN[C@H]1[C@@H](N)[C@@H](C(C)C)CO[C@H]1C: 0.011
- CN[C@H]1[C@H](N)[C@@H](C(C)C)CO[C@H]1C: 0.000
- CN[C@H]1[C@H](N)[C@H](C(C)C)CO[C@@H]1C: 0.027
- CN[C@H]1[C@@H](N)[C@H](C(C)C)CO[C@H]1C: 0.124

### C9H15N5OS

- CS/C(=N/OC(C)(C)C)c1cc(N)nnn1: 0.072
- CS/C(=N\OC(C)(C)C)c1cc(N)nnn1: 0.000

### C2HF3O3

- [O-]/[O+]=C\OC(F)(F)F: 0.000
- [O-]/[O+]=C/OC(F)(F)F: 0.067